## Computed heats of reaction (gas phase, 298.15 K, machine-learned potential, ±0.6 kcal/mol)

| reaction | ΔH (kcal/mol) | Gibbs energy of reaction (kcal/mol) | log10 K |
| --- | --- | --- | --- |
| NCC(CO)CO + methane (C) → CC(CN)CO + methanol (CO) | 5.4 | 3.1 | -2.3 |
| NCC(CO)CO + chlorine (ClCl) → NC(Cl)C(CO)CO + hydrogen chloride (Cl) | -37.6 | -36.2 | 26.5 |
| C#CCC=CCC(=O)O + hydrogen chloride (Cl) → C#CCC(Cl)CCC(=O)O | -17.1 | -5.8 | 4.2 |
| C#CCC=CCC(=O)O + 1,3-butadiene (C=CC=C) → C#CCC1CC=CCC1CC(=O)O | -40.3 | -24.5 | 18.0 |